Conformers, computed (isolated molecules, atoms numbered as in the SMILES, hydrogens last, ±0.004 eV)

[SiH3]c1cccc(/C=C/C2CC2)c1

conformer	shape	energy above the lowest (eV)
1	C5-C6-C7-C8 -8°; C7-C8-C9-C10 -90°	0.000
2	C5-C6-C7-C8 7°; C7-C8-C9-C10 91°	0.001
3	C5-C6-C7-C8 -161°; C7-C8-C9-C10 20°	0.001
4	C5-C6-C7-C8 171°; C7-C8-C9-C10 -88°	0.003
5	C5-C6-C7-C8 8°; C7-C8-C9-C10 -89°	0.004

[SiH3]c1cccc(/C=C\C2CC2)c1

conformer	shape	energy above the lowest (eV)
1	C5-C6-C7-C8 -38°; C7-C8-C9-C10 132°	0.000
2	C5-C6-C7-C8 -150°; C7-C8-C9-C10 49°	0.057
3	C5-C6-C7-C8 -147°; C7-C8-C9-C10 45°	0.059
4	C5-C6-C7-C8 -33°; C7-C8-C9-C10 -117°	0.064
5	C5-C6-C7-C8 35°; C7-C8-C9-C10 45°	0.066

[SiH3]c1cccc(/C=C/Cl)c1

conformer	shape	energy above the lowest (eV)
1	C5-C6-C7-C8 -14°	0.000
2	C5-C6-C7-C8 164°	0.002

[SiH3]c1cccc(/C=C\c2ccc(Cl)cc2)c1

conformer	shape	energy above the lowest (eV)
1	C5-C6-C7-C8 -144°; C7-C8-C9-C10 -141°	0.000
2	C5-C6-C7-C8 -139°; C7-C8-C9-C10 -141°	0.000
3	C5-C6-C7-C8 140°; C7-C8-C9-C10 140°	0.001
4	C5-C6-C7-C8 42°; C7-C8-C9-C10 38°	0.006
5	C5-C6-C7-C8 42°; C7-C8-C9-C10 -144°	0.008